## Computed bond dissociation enthalpies (isolated molecules, 298.15 K, from a machine-learned potential, ±0.5 kcal/mol)

### [N-]=[N+]=NC(=O)C=CCF

bond: radicals formed; bond dissociation enthalpy (kcal/mol)
- C-N: [N]=[N+]=[N-] + O=[C]C=CCF; 78.5
- C-H: [N-]=[N+]=NC(=O)C=C[CH]F + hydrogen atom, [H]; 81.4
- C-F: [CH2]C=CC(=O)N=[N+]=[N-] + fluorine atom, [F]; 94.4
- C-C: [N-]=[N+]=N[C]=O + [CH]=CCF; 103.1
- C-C: [CH]=CC(=O)N=[N+]=[N-] + [CH2]F; 103.7
- C-H: [N-]=[N+]=NC(=O)C=[C]CF + hydrogen atom, [H]; 111.4
- C-H: [N-]=[N+]=NC(=O)[C]=CCF + hydrogen atom, [H]; 114.0

### [N-]=[N+]=NC(=O)C=CCc1ccccc1

- C-H: [N-]=[N+]=NC(=O)C=C[CH]c1ccccc1 + hydrogen atom, [H]; 76.6
- C-N: [N]=[N+]=[N-] + O=[C]C=CCc1ccccc1; 78.2
- C-C: [CH2]C=CC(=O)N=[N+]=[N-] + phenyl radical, [c]1ccccc1; 86.2
- C-C: [CH]=CC(=O)N=[N+]=[N-] + benzyl radical, [CH2]c1ccccc1; 91.3
- C-C: [N-]=[N+]=N[C]=O + [CH]=CCc1ccccc1; 103.9
- C-H: [N-]=[N+]=NC(=O)C=[C]Cc1ccccc1 + hydrogen atom, [H]; 109.2
- C-H: [N-]=[N+]=NC(=O)[C]=CCc1ccccc1 + hydrogen atom, [H]; 112.7
- C-H: [N-]=[N+]=NC(=O)C=CCc1c[c]ccc1 + hydrogen atom, [H]; 112.8
- C-H: [N-]=[N+]=NC(=O)C=CCc1[c]cccc1 + hydrogen atom, [H]; 112.8
- C-H: [N-]=[N+]=NC(=O)C=CCc1cc[c]cc1 + hydrogen atom, [H]; 113.0

### [N-]=[N+]=NC=CCC1CC1

- C-H: [N-]=[N+]=NC=C[CH]C1CC1 + hydrogen atom, [H]; 81.0
- C-C: [CH2]C=CN=[N+]=[N-] + [CH]1CC1; 81.0
- C-N: [N]=[N+]=[N-] + [CH]=CCC1CC1; 86.6
- C-C: [CH]=CN=[N+]=[N-] + [CH2]C1CC1; 100.0
- C-H: [N-]=[N+]=NC=CC[C]1CC1 + hydrogen atom, [H]; 106.6
- C-H: [N-]=[N+]=N[C]=CCC1CC1 + hydrogen atom, [H]; 108.6
- C-H: [N-]=[N+]=NC=CCC1[CH]C1 + hydrogen atom, [H]; 108.8
- C-H: [N-]=[N+]=NC=[C]CC1CC1 + hydrogen atom, [H]; 111.1